Reaction enthalpies from bond strengths (computed, isolated molecules, 298.15 K, bond dissociation enthalpies in kcal/mol, machine-learned potential, ±0.6 kcal/mol):

COS(=O)(=O)c1cccc(CC(=O)O)c1 + water, O → hydrogen peroxide, OO + COS(=O)(=O)c1cccc(CC=O)c1: ΔH 90.3 kcal/mol
  broken: O-C in COS(=O)(=O)c1cccc(CC(=O)O)c1 109.5, O-H in water, O 118.6
  formed: O-O in hydrogen peroxide, OO 50.1, C-H in COS(=O)(=O)c1cccc(CC=O)c1 87.7